Enthalpies of homolysis (computed, gas phase, 298.15 K, some bonds left out, machine-learned potential, ±2 kJ/mol):

**OCCc1conn1**

bond	radicals formed	enthalpy of homolysis (kJ/mol)
C-C	[CH2]CO + [c]1conn1	480.4
O-H	[O]CCc1conn1 + hydrogen atom, [H]	444.1
C-O	hydroxyl radical, [OH] + [CH2]Cc1conn1	401.2
C-H	O[CH]Cc1conn1 + hydrogen atom, [H]	397.4
C-H	OC[CH]c1conn1 + hydrogen atom, [H]	383.5
C-C	[CH2]O + [CH2]c1conn1	325.7

**OCCc1csc(S)n1**

bond	radicals formed	enthalpy of homolysis (kJ/mol)
C-H	OCCc1[c]sc(S)n1 + hydrogen atom, [H]	498.1
C-C	[CH2]CO + Sc1n[c]cs1	456.0
O-H	[O]CCc1csc(S)n1 + hydrogen atom, [H]	447.4
C-O	hydroxyl radical, [OH] + [CH2]Cc1csc(S)n1	405.1
C-H	O[CH]Cc1csc(S)n1 + hydrogen atom, [H]	394.8
C-H	OC[CH]c1csc(S)n1 + hydrogen atom, [H]	374.7
C-S	OCCc1cs[c]n1 + sulfanyl radical, [SH]	365.0
S-H	OCCc1csc([S])n1 + hydrogen atom, [H]	329.7
C-C	[CH2]O + [CH2]c1csc(S)n1	322.3

**OCCc1cscn1**

bond	radicals formed	enthalpy of homolysis (kJ/mol)
C-H	OCCc1[c]scn1 + hydrogen atom, [H]	498.4
C-H	OCCc1cs[c]n1 + hydrogen atom, [H]	469.7
C-C	[CH2]CO + [c]1cscn1	456.0
O-H	[O]CCc1cscn1 + hydrogen atom, [H]	448.3
C-O	hydroxyl radical, [OH] + [CH2]Cc1cscn1	406.2
C-H	O[CH]Cc1cscn1 + hydrogen atom, [H]	394.3
C-H	OC[CH]c1cscn1 + hydrogen atom, [H]	377.6
C-C	[CH2]O + [CH2]c1cscn1	326.3

**OCCc1nc(Cl)no1**

bond	radicals formed	enthalpy of homolysis (kJ/mol)
C-C	[CH2]CO + Clc1n[c]on1	488.7
O-H	[O]CCc1nc(Cl)no1 + hydrogen atom, [H]	452.2
C-Cl	OCCc1n[c]no1 + chlorine atom, [Cl]	415.2
C-O	hydroxyl radical, [OH] + [CH2]Cc1nc(Cl)no1	404.2
C-H	O[CH]Cc1nc(Cl)no1 + hydrogen atom, [H]	399.5
C-H	OC[CH]c1nc(Cl)no1 + hydrogen atom, [H]	386.0
C-C	[CH2]O + [CH2]c1nc(Cl)no1	334.2

**OCCc1nc(O)ns1**

bond	radicals formed	enthalpy of homolysis (kJ/mol)
C-O	OCCc1n[c]ns1 + hydroxyl radical, [OH]	493.4
C-C	[CH2]CO + Oc1n[c]sn1	456.2
O-H	[O]CCc1nc(O)ns1 + hydrogen atom, [H]	450.9
C-O	hydroxyl radical, [OH] + [CH2]Cc1nc(O)ns1	406.6
C-H	O[CH]Cc1nc(O)ns1 + hydrogen atom, [H]	395.6
O-H	[O]c1nsc(CCO)n1 + hydrogen atom, [H]	386.3
C-H	OC[CH]c1nc(O)ns1 + hydrogen atom, [H]	373.1
C-C	[CH2]O + [CH2]c1nc(O)ns1	324.9

**OCCc1nc2ccccc2o1**

bond	radicals formed	enthalpy of homolysis (kJ/mol)
C-C	[CH2]CO + [c]1nc2ccccc2o1	484.5
C-H	OCCc1nc2ccc[c]c2o1 + hydrogen atom, [H]	481.4
C-H	OCCc1nc2[c]cccc2o1 + hydrogen atom, [H]	480.4
C-H	OCCc1nc2c[c]ccc2o1 + hydrogen atom, [H]	474.4
C-H	OCCc1nc2cc[c]cc2o1 + hydrogen atom, [H]	474.1
O-H	[O]CCc1nc2ccccc2o1 + hydrogen atom, [H]	451.3
C-O	hydroxyl radical, [OH] + [CH2]Cc1nc2ccccc2o1	407.1
C-H	O[CH]Cc1nc2ccccc2o1 + hydrogen atom, [H]	398.0
C-H	OC[CH]c1nc2ccccc2o1 + hydrogen atom, [H]	376.5
C-C	[CH2]O + [CH2]c1nc2ccccc2o1	326.7

**OCCc1nc[nH]n1**

bond	radicals formed	enthalpy of homolysis (kJ/mol)
C-H	OCCc1n[c][nH]n1 + hydrogen atom, [H]	496.2
C-C	[CH2]CO + [c]1nc[nH]n1	479.3
O-H	[O]CCc1nc[nH]n1 + hydrogen atom, [H]	449.8
N-H	OCCC1=N[N]C=N1 + hydrogen atom, [H]	445.2
C-O	hydroxyl radical, [OH] + [CH2]Cc1nc[nH]n1	407.3
C-H	O[CH]Cc1nc[nH]n1 + hydrogen atom, [H]	395.4
C-H	OC[CH]c1nc[nH]n1 + hydrogen atom, [H]	386.5
C-C	[CH2]O + [CH2]c1nc[nH]n1	336.8

**OCCc1nccnc1OCN1CCC2CCCC3CCOC32C1**

bond	radicals formed	enthalpy of homolysis (kJ/mol)
C-H	OCCc1n[c]cnc1OCN1CCC2CCCC3CCOC32C1 + hydrogen atom, [H]	469.4
C-H	OCCc1nc[c]nc1OCN1CCC2CCCC3CCOC32C1 + hydrogen atom, [H]	462.6
O-H	[O]CCc1nccnc1OCN1CCC2CCCC3CCOC32C1 + hydrogen atom, [H]	457.1
C-C	[CH2]CO + [c]1nccnc1OCN1CCC2CCCC3CCOC32C1	439.4
C-O	OCCc1[c]nccn1 + [O]CN1CCC2CCCC3CCOC32C1	431.6
C-H	OCCc1nccnc1OCN1CCC2C[CH]CC3CCOC32C1 + hydrogen atom, [H]	424.8
C-H	OCCc1nccnc1OCN1C[CH]C2CCCC3CCOC23C1 + hydrogen atom, [H]	417.3
C-H	OCCc1nccnc1OCN1CCC2CC[CH]C3CCOC32C1 + hydrogen atom, [H]	416.1
C-H	OCCc1nccnc1OCN1CC[C]2CCCC3CCOC23C1 + hydrogen atom, [H]	413.4
C-O	hydroxyl radical, [OH] + [CH2]Cc1nccnc1OCN1CCC2CCCC3CCOC32C1	413.0
C-H	OCCc1nccnc1OCN1CCC2[CH]CCC3CCOC23C1 + hydrogen atom, [H]	412.1
C-H	OCCc1nccnc1OCN1CCC2CCCC3[CH]COC32C1 + hydrogen atom, [H]	407.3
C-H	O[CH]Cc1nccnc1OCN1CCC2CCCC3CCOC32C1 + hydrogen atom, [H]	403.4
C-H	OCCc1nccnc1O[CH]N1CCC2CCCC3CCOC32C1 + hydrogen atom, [H]	399.1
C-H	OCCc1nccnc1OCN1[CH]CC2CCCC3CCOC23C1 + hydrogen atom, [H]	398.1
C-H	OCCc1nccnc1OCN1CCC2CCC[C]3CCOC32C1 + hydrogen atom, [H]	395.0
C-H	OCCc1nccnc1OCN1CCC2CCCC3C[CH]OC32C1 + hydrogen atom, [H]	383.8
C-H	OCCc1nccnc1OCN1[CH]C23OCCC2CCCC3CC1 + hydrogen atom, [H]	380.9
C-H	OC[CH]c1nccnc1OCN1CCC2CCCC3CCOC32C1 + hydrogen atom, [H]	378.6
C-N	[CH2]Oc1nccnc1CCO + C1CC2CC[N]CC23OCCC3C1	350.4
C-C	[CH2]O + [CH2]c1nccnc1OCN1CCC2CCCC3CCOC32C1	315.4
C-O	[O]c1nccnc1CCO + [CH2]N1CCC2CCCC3CCOC32C1	296.1